**Calculated vibrations (isolated molecules, harmonic)**

**CNc1ccc(Sc2ccccc2)nc1, C12H12N2S**

Frequencies (harmonic, cm-1): 8, 19, 49, 79, 126, 164, 224, 238, 269, 284, 332, 398, 410, 417, 422, 445, 520, 523, 547, 623, 634, 678, 701, 720, 743, 761, 829, 836, 856, 903, 935, 968, 988, 1006, 1018, 1028, 1045, 1081, 1092, 1121, 1135, 1153, 1162, 1172, 1177, 1195, 1269, 1308, 1313, 1326, 1342, 1399, 1469, 1474, 1491, 1499, 1514, 1524, 1537, 1609, 1625, 1633, 1649, 3000, 3086, 3140, 3171, 3181, 3189, 3190, 3196, 3198, 3204, 3210, 3609
Zero-point energy: 565 kJ/mol
Entropy at 298.15 K (vibrations below 60 cm^-1 counted as 60): 486.2 J/(mol K)
Rotational constants (GHz): 1.101, 0.286, 0.247

**CNc1ccc([N+](=O)[O-])cc1CS[C@@H]1CC[C@@H](NC)C[C@@H]1NC, C16H26N4O2S**

Frequencies (harmonic, cm-1): 15, 18, 32, 53, 58, 72, 86, 94, 107, 123, 148, 162, 169, 186, 197, 220, 224, 238, 248, 260, 273, 311, 320, 346, 358, 366, 371, 398, 449, 458, 470, 505, 530, 540, 552, 561, 598, 604, 652, 674, 714, 730, 761, 764, 787, 797, 805, 829, 834, 840, 846, 896, 910, 934, 938, 958, 972, 977, 986, 1033, 1049, 1074, 1080, 1083, 1112, 1122, 1137, 1140, 1140, 1147, 1152, 1162, 1166, 1168, 1189, 1194, 1224, 1225, 1235, 1255, 1272, 1294, 1298, 1315, 1329, 1334, 1360, 1366, 1370, 1375, 1380, 1387, 1402, 1411, 1454, 1455, 1461, 1471, 1478, 1480, 1486, 1489, 1499, 1501, 1503, 1505, 1508, 1511, 1528, 1529, 1532, 1563, 1584, 1644, 1660, 2937, 2958, 2969, 3007, 3022, 3030, 3032, 3034, 3037, 3049, 3068, 3075, 3083, 3086, 3089, 3100, 3109, 3116, 3127, 3139, 3214, 3217, 3233, 3511, 3519, 3527
Zero-point energy: 1103 kJ/mol
Entropy at 298.15 K (vibrations below 60 cm^-1 counted as 60): 676.4 J/(mol K)
Rotational constants (GHz): 0.453, 0.108, 0.091

**CNc1ccc([N+](=O)[O-])cc1CS[C@@H]1CC[C@@H](NC)C[C@H]1NC, C16H26N4O2S**

Frequencies (harmonic, cm-1): 11, 18, 23, 49, 58, 75, 87, 100, 108, 132, 143, 164, 180, 184, 208, 213, 229, 238, 252, 254, 281, 284, 307, 320, 347, 362, 370, 412, 443, 452, 460, 468, 474, 522, 533, 557, 560, 594, 607, 670, 695, 751, 753, 765, 775, 794, 813, 829, 839, 867, 889, 905, 924, 941, 960, 963, 976, 977, 1007, 1040, 1064, 1082, 1083, 1102, 1113, 1126, 1132, 1145, 1145, 1153, 1164, 1174, 1182, 1185, 1189, 1213, 1230, 1234, 1253, 1257, 1276, 1296, 1301, 1307, 1308, 1335, 1345, 1368, 1376, 1376, 1379, 1383, 1387, 1406, 1451, 1458, 1461, 1466, 1473, 1485, 1490, 1492, 1497, 1500, 1501, 1504, 1506, 1509, 1526, 1529, 1531, 1563, 1583, 1643, 1658, 2907, 2972, 2989, 2996, 3006, 3009, 3017, 3023, 3053, 3054, 3072, 3082, 3084, 3089, 3090, 3103, 3120, 3125, 3132, 3144, 3210, 3214, 3233, 3495, 3512, 3545
Zero-point energy: 1103 kJ/mol
Entropy at 298.15 K (vibrations below 60 cm^-1 counted as 60): 676.5 J/(mol K)
Rotational constants (GHz): 0.261, 0.159, 0.138

**CNc1ccc([Si](C)(C)C)cc1C#CCl, C12H16ClNSi**

Frequencies (harmonic, cm-1): 11, 44, 52, 78, 98, 106, 155, 158, 172, 176, 182, 186, 195, 215, 223, 238, 259, 299, 335, 346, 350, 380, 400, 466, 482, 591, 596, 624, 663, 674, 691, 701, 702, 748, 769, 774, 814, 828, 861, 863, 869, 918, 958, 971, 1083, 1136, 1144, 1159, 1201, 1247, 1285, 1287, 1294, 1298, 1308, 1357, 1415, 1457, 1459, 1461, 1469, 1471, 1472, 1478, 1479, 1497, 1532, 1560, 1614, 1643, 2267, 3006, 3026, 3026, 3027, 3077, 3106, 3108, 3110, 3111, 3113, 3114, 3141, 3159, 3169, 3204, 3625
Zero-point energy: 648 kJ/mol
Entropy at 298.15 K (vibrations below 60 cm^-1 counted as 60): 578.7 J/(mol K)
Rotational constants (GHz): 0.643, 0.234, 0.181

**CNc1ccc2c(c1)CCC[C@@](COC1CC1)(C(C)C)CC2, C20H31NO**

Frequencies (harmonic, cm-1): 19, 30, 36, 57, 65, 87, 101, 116, 132, 156, 177, 201, 214, 234, 235, 238, 256, 273, 302, 320, 332, 341, 353, 376, 390, 407, 428, 443, 450, 459, 478, 493, 513, 529, 574, 593, 614, 655, 702, 721, 733, 738, 765, 801, 820, 824, 839, 848, 868, 881, 888, 923, 933, 956, 958, 969, 973, 980, 997, 1011, 1019, 1036, 1044, 1066, 1069, 1087, 1095, 1115, 1124, 1130, 1135, 1141, 1153, 1169, 1175, 1179, 1198, 1199, 1206, 1209, 1212, 1221, 1245, 1247, 1265, 1284, 1307, 1309, 1318, 1332, 1351, 1363, 1364, 1374, 1383, 1390, 1393, 1402, 1404, 1410, 1421, 1436, 1438, 1458, 1469, 1482, 1488, 1490, 1495, 1496, 1499, 1504, 1507, 1511, 1517, 1523, 1528, 1532, 1536, 1558, 1628, 1666, 2981, 2995, 3011, 3015, 3024, 3029, 3032, 3036, 3039, 3042, 3055, 3062, 3067, 3074, 3081, 3099, 3100, 3112, 3115, 3115, 3133, 3135, 3140, 3146, 3153, 3155, 3174, 3183, 3236, 3251, 3610
Zero-point energy: 1253 kJ/mol
Entropy at 298.15 K (vibrations below 60 cm^-1 counted as 60): 642.6 J/(mol K)
Rotational constants (GHz): 0.623, 0.131, 0.117

**CNc1ccc2c(c1)CCCC2, C11H15N**

Frequencies (harmonic, cm-1): 72, 96, 144, 170, 202, 248, 302, 326, 339, 408, 436, 441, 464, 519, 574, 590, 617, 713, 734, 750, 815, 836, 864, 882, 923, 932, 962, 964, 1009, 1082, 1092, 1107, 1144, 1152, 1158, 1175, 1185, 1199, 1231, 1264, 1279, 1292, 1316, 1357, 1368, 1374, 1381, 1391, 1444, 1470, 1481, 1488, 1496, 1497, 1506, 1512, 1532, 1558, 1633, 1667, 2994, 3009, 3014, 3022, 3028, 3064, 3068, 3081, 3083, 3084, 3136, 3158, 3177, 3182, 3611
Zero-point energy: 627 kJ/mol
Entropy at 298.15 K (vibrations below 60 cm^-1 counted as 60): 421.4 J/(mol K)
Rotational constants (GHz): 2.101, 0.585, 0.469